Relaxed molecules, calculated positions (bohr). Atoms in no particular order

atom x y z
C1 2.100 0.197 -1.262
O2 -2.845 -1.350 1.376
C3 -3.170 2.843 2.894
H4 0.988 3.476 0.473
H5 -4.888 2.130 3.752
C6 -1.888 0.762 1.433
N7 0.290 -4.080 -1.473
H8 -1.901 3.561 4.348
O9 3.953 -3.124 -3.484
O10 4.124 1.395 -2.155
H11 -1.145 -3.431 -0.356
C12 2.143 -2.534 -2.153
H13 5.018 0.095 -3.132
H14 0.379 -5.874 -2.087
C15 0.456 1.521 0.190
H16 -3.610 4.414 1.635

SMILES: CC(=O)/C=C(/O)C(N)=O

atom x y z
C1 -2.924 -3.895 0.994
H2 -1.923 3.618 -1.441
H3 -3.539 0.766 -2.276
C4 3.465 3.954 -1.191
H5 -5.688 -5.656 2.970
H6 -2.689 1.336 0.881
H7 1.339 2.807 -4.417
H8 3.170 -1.841 -0.179
C9 2.235 1.937 -2.774
H10 1.846 3.029 2.325
N11 -3.803 -5.445 2.889
C12 -2.099 1.602 -1.074
H13 -2.842 -5.552 4.519
N14 0.359 0.447 -1.457
C15 3.105 4.254 1.279
H16 4.061 5.734 2.307
H17 0.918 -4.761 2.137
H18 3.684 0.676 -3.524
H19 4.736 5.211 -2.196
C20 -0.204 -3.404 1.103
O21 -4.339 -3.186 -0.692
C22 1.132 -1.628 -0.188

SMILES: C=CCN(C)/C=C\C(N)=O